# Interaction energies (calculated, gas phase, molecules kept rigid in the shapes that they have in contact, zero with the same shapes far apart, ±0.1 kcal/mol)

## O/N=C(/O)CF and CF, H···F

| distance (Å) | interaction energy (kcal/mol) |
| --- | --- |
| 1.47 | -0.8 |
| 1.67 | -5.3 |
| 1.87 | -6.2 |
| 2.07 | -5.8 |
| 2.27 | -4.9 |
| 2.57 | -3.6 |
| 2.87 | -2.7 |
| 3.37 | -1.6 |
| 3.87 | -1.0 |
| 4.87 | -0.5 |
| 5.87 | -0.2 |
| 7.87 | -0.1 |

## O=C(F)[C@@H]1CO1 and CCl, C···Cl

| distance (Å) | interaction energy (kcal/mol) |
| --- | --- |
| 2.96 | -2.2 |
| 3.16 | -3.9 |
| 3.36 | -4.2 |
| 3.56 | -4.0 |
| 3.76 | -3.6 |
| 4.06 | -2.8 |
| 4.36 | -2.2 |
| 4.86 | -1.5 |
| 5.36 | -1.0 |
| 6.36 | -0.5 |
| 7.36 | -0.3 |
| 9.36 | -0.1 |

## C=CCN1CC1 and C=O, N···C

| distance (Å) | interaction energy (kcal/mol) |
| --- | --- |
| 2.35 | -2.4 |
| 2.55 | -4.4 |
| 2.75 | -4.8 |
| 2.95 | -4.6 |
| 3.15 | -4.0 |
| 3.45 | -3.1 |
| 3.75 | -2.3 |
| 4.25 | -1.4 |
| 4.75 | -0.9 |
| 5.75 | -0.4 |
| 6.75 | -0.2 |
| 8.75 | -0.1 |

## C[S@@](=O)C1CC1 and Cl, O···H

| distance (Å) | interaction energy (kcal/mol) |
| --- | --- |
| 1.25 | -4.1 |
| 1.45 | -10.3 |
| 1.65 | -11.7 |
| 1.85 | -11.0 |
| 2.05 | -9.5 |
| 2.35 | -7.2 |
| 2.65 | -5.3 |
| 3.15 | -3.1 |
| 3.65 | -1.9 |
| 4.65 | -0.8 |
| 5.65 | -0.4 |
| 7.65 | -0.1 |